Electron affinities of radicals (calculated, gas phase, 298.15 K, ±0.5 kcal/mol):

| radical | anion | electron affinity (kcal/mol) |
| --- | --- | --- |
| [O]CCOC(=O)NCO | O=C(NCO)OCC[O-] | 50.7 |
| [O]CNC(=O)OCS | O=C(NC[O-])OCS | 60.7 |
| [O]CNC(=O)OCO | O=C(NC[O-])OCO | 61.2 |
| O=C(NC[S])OCO | O=C(NC[S-])OCO | 61.4 |
| O=C(NC[S])OCCl | O=C(NC[S-])OCCl | 61.6 |
| O=C(NC[S])OCBr | O=C(NC[S-])OCBr | 62.1 |
| [O]CNC(=O)OCCl | O=C(NC[O-])OCCl | 62.3 |
| [O]CNC(=O)OCCO | O=C(NC[O-])OCCO | 62.7 |
| O=C(NCO)OC[S] | O=C(NCO)OC[S-] | 65.7 |
| O=C(NCF)OC[S] | O=C(NCF)OC[S-] | 66.2 |
| O=C(NCCl)OC[S] | O=C(NCCl)OC[S-] | 67.4 |
| O=C([N]CO)OCS | O=C([N-]CO)OCS | 75.6 |
| O=C([N]CO)OCCO | O=C([N-]CO)OCCO | 76.1 |
| O=C([N]CO)OCO | O=C([N-]CO)OCO | 76.6 |
| O=C([N]CS)OCO | O=C([N-]CS)OCO | 77.3 |
| O=C([N]CF)OCS | O=C([N-]CF)OCS | 77.6 |
| O=C([N]CO)OCCl | O=C([N-]CO)OCCl | 77.7 |
| O=C([N]CF)OCO | O=C([N-]CF)OCO | 78.6 |
| O=C([N]CF)OCF | O=C([N-]CF)OCF | 79.1 |
| O=C([N]CS)OCCl | O=C([N-]CS)OCCl | 79.4 |
| O=C([N]CS)OCBr | O=C([N-]CS)OCBr | 80.7 |
| O=C([N]CCl)OCS | O=C([N-]CCl)OCS | 82.3 |
| O=C([N]CF)OCCl | O=C([N-]CF)OCCl | 83.2 |